Acidities (calculated, gas phase, 298.15 K, ±0.5 kcal/mol)

Nc1nnns1

{"ion_formed": "[NH-]c1nnns1", "atom": "N", "deprotonation_enthalpy_kcal_per_mol": 338.5}

ONC1CCCCCC1

{"ion_formed": "[O-]NC1CCCCCC1", "atom": "O", "deprotonation_enthalpy_kcal_per_mol": 377.1}
{"ion_formed": "O[N-]C1CCCCCC1", "atom": "N", "deprotonation_enthalpy_kcal_per_mol": 385.7}

C=CC(Cl)S(C)=O

{"ion_formed": "C=C[C-](Cl)S(C)=O", "atom": "C", "deprotonation_enthalpy_kcal_per_mol": 352.7}
{"ion_formed": "C=CC(Cl)S([CH2-])=O", "atom": "C", "deprotonation_enthalpy_kcal_per_mol": 366.2}

Brc1cc[nH]n1

{"ion_formed": "Brc1cc[n-]n1", "atom": "N", "deprotonation_enthalpy_kcal_per_mol": 343.6}

NC(CCO)CC(=O)O

{"ion_formed": "NC(CCO)CC(=O)[O-]", "atom": "O", "deprotonation_enthalpy_kcal_per_mol": 335.1}
{"ion_formed": "NC([CH-]C(=O)O)CCO", "atom": "C", "deprotonation_enthalpy_kcal_per_mol": 357.1}

N#CCCCCOO

{"ion_formed": "N#CCCCCO[O-]", "atom": "O", "deprotonation_enthalpy_kcal_per_mol": 358.3}
{"ion_formed": "N#C[CH-]CCCOO", "atom": "C", "deprotonation_enthalpy_kcal_per_mol": 366.8}

C=CC=C(C)NC(C)=O

{"ion_formed": "C=CC=C(C)[N-]C(C)=O", "atom": "N", "deprotonation_enthalpy_kcal_per_mol": 347.6}
{"ion_formed": "C=CC=C(C)NC([CH2-])=O", "atom": "C", "deprotonation_enthalpy_kcal_per_mol": 365.5}

C=CCCOC(C)=O

{"ion_formed": "C=CCCOC([CH2-])=O", "atom": "C", "deprotonation_enthalpy_kcal_per_mol": 370.4}

O=C(O)CCC(O)O

{"ion_formed": "O=C([O-])CCC(O)O", "atom": "O", "deprotonation_enthalpy_kcal_per_mol": 331.8}
{"ion_formed": "O=C(O)[CH-]CC(O)O", "atom": "C", "deprotonation_enthalpy_kcal_per_mol": 352.0}

NCCN=CC[N+](=O)[O-]

{"ion_formed": "NCCN=C[CH-][N+](=O)[O-]", "atom": "C", "deprotonation_enthalpy_kcal_per_mol": 333.1}

CP(C)CC=NO

{"ion_formed": "CP(C)CC=N[O-]", "atom": "O", "deprotonation_enthalpy_kcal_per_mol": 358.4}